Enthalpies of homolysis (calculated, isolated molecules, 298.15 K, ±0.02 eV)

**CC(=O)NCC(=O)N(C)C[N+](=O)[O-]**

bond: radicals formed | enthalpy of homolysis (eV)
- C-N: [CH2]N(C)C(=O)CNC(C)=O + O=[N+][O-] | 2.350
- C-C: [CH2]NC(C)=O + CN([C]=O)C[N+](=O)[O-] | 3.589
- C-H: CC(=O)N[CH]C(=O)N(C)C[N+](=O)[O-] + hydrogen atom, [H] | 3.636
- C-C: methyl radical, [CH3] + CN(C[N+](=O)[O-])C(=O)CN[C]=O | 3.887
- C-N: C[N]C(=O)CNC(C)=O + [CH2][N+](=O)[O-] | 3.994
- C-N: CC([NH])=O + [CH2]C(=O)N(C)C[N+](=O)[O-] | 4.061
- C-H: CC(=O)NCC(=O)N(C)[CH][N+](=O)[O-] + hydrogen atom, [H] | 4.129
- C-N: CC(=O)NCC(=O)[N]C[N+](=O)[O-] + methyl radical, [CH3] | 4.138
- C-H: [CH2]N(C[N+](=O)[O-])C(=O)CNC(C)=O + hydrogen atom, [H] | 4.155
- C-N: CC(=O)NC[C]=O + C[N]C[N+](=O)[O-] | 4.210
- C-N: acetyl radical, C[C]=O + CN(C[N+](=O)[O-])C(=O)C[NH] | 4.241
- C-H: [CH2]C(=O)NCC(=O)N(C)C[N+](=O)[O-] + hydrogen atom, [H] | 4.274
- N-H: CC(=O)[N]CC(=O)N(C)C[N+](=O)[O-] + hydrogen atom, [H] | 4.834

**CC(=O)NCN(C)C(=O)CBr**

- C-Br: [CH2]C(=O)N(C)CNC(C)=O + bromine atom, [Br] | 2.809
- C-C: CC(=O)NCN(C)[C]=O + [CH2]Br | 3.660
- C-N: [CH2]NC(C)=O + C[N]C(=O)CBr | 3.807
- C-C: methyl radical, [CH3] + CN(CN[C]=O)C(=O)CBr | 3.883
- C-H: CC(=O)N[CH]N(C)C(=O)CBr + hydrogen atom, [H] | 3.985
- C-N: CC(=O)NC[N]C(=O)CBr + methyl radical, [CH3] | 3.999
- C-N: CC([NH])=O + [CH2]N(C)C(=O)CBr | 4.007
- C-N: C[N]CNC(C)=O + O=[C]CBr | 4.027
- C-H: [CH2]N(CNC(C)=O)C(=O)CBr + hydrogen atom, [H] | 4.054
- C-H: CC(=O)NCN(C)C(=O)[CH]Br + hydrogen atom, [H] | 4.107
- C-H: [CH2]C(=O)NCN(C)C(=O)CBr + hydrogen atom, [H] | 4.270
- C-N: acetyl radical, C[C]=O + CN(C[NH])C(=O)CBr | 4.304
- N-H: CC(=O)[N]CN(C)C(=O)CBr + hydrogen atom, [H] | 4.792

**CC(=O)NCN(C)C(=O)CC(=O)O**

- C-C: CC(=O)NCN(C)[C]=O + [CH2]C(=O)O | 3.556
- C-N: [CH2]NC(C)=O + C[N]C(=O)CC(=O)O | 3.795
- C-C: [CH2]C(=O)N(C)CNC(C)=O + O=[C]O | 3.815
- C-C: methyl radical, [CH3] + CN(CN[C]=O)C(=O)CC(=O)O | 3.859
- C-N: CC([NH])=O + [CH2]N(C)C(=O)CC(=O)O | 3.946
- C-H: CC(=O)NCN(C)C(=O)[CH]C(=O)O + hydrogen atom, [H] | 3.966
- C-N: CC(=O)NC[N]C(=O)CC(=O)O + methyl radical, [CH3] | 3.985
- C-H: CC(=O)N[CH]N(C)C(=O)CC(=O)O + hydrogen atom, [H] | 4.021
- C-H: [CH2]N(CNC(C)=O)C(=O)CC(=O)O + hydrogen atom, [H] | 4.082
- C-N: C[N]CNC(C)=O + O=[C]CC(=O)O | 4.133
- C-N: acetyl radical, C[C]=O + CN(C[NH])C(=O)CC(=O)O | 4.248
- C-H: [CH2]C(=O)NCN(C)C(=O)CC(=O)O + hydrogen atom, [H] | 4.263
- C-O: CC(=O)NCN(C)C(=O)C[C]=O + hydroxyl radical, [OH] | 4.747
- N-H: CC(=O)[N]CN(C)C(=O)CC(=O)O + hydrogen atom, [H] | 4.784
- O-H: CC(=O)NCN(C)C(=O)CC([O])=O + hydrogen atom, [H] | 4.790

**CC(=O)NCN(C)C(=O)CC(C)C**

- C-C: [CH2]C(=O)N(C)CNC(C)=O + isopropyl radical, C[CH]C | 3.679
- C-C: CC(=O)NCN(C)[C]=O + [CH2]C(C)C | 3.796
- C-N: [CH2]NC(C)=O + C[N]C(=O)CC(C)C | 3.814
- C-C: C[CH]CC(=O)N(C)CNC(C)=O + methyl radical, [CH3] | 3.852
- C-C: methyl radical, [CH3] + CC(C)CC(=O)N(C)CN[C]=O | 3.865
- C-N: CC(=O)NC[N]C(=O)CC(C)C + methyl radical, [CH3] | 3.936
- C-N: CC([NH])=O + [CH2]N(C)C(=O)CC(C)C | 3.988
- C-N: C[N]CNC(C)=O + CC(C)C[C]=O | 4.046
- C-H: [CH2]N(CNC(C)=O)C(=O)CC(C)C + hydrogen atom, [H] | 4.055
- C-H: CC(=O)NCN(C)C(=O)[CH]C(C)C + hydrogen atom, [H] | 4.099
- C-H: CC(=O)N[CH]N(C)C(=O)CC(C)C + hydrogen atom, [H] | 4.151
- C-H: C[C](C)CC(=O)N(C)CNC(C)=O + hydrogen atom, [H] | 4.200
- C-H: [CH2]C(=O)NCN(C)C(=O)CC(C)C + hydrogen atom, [H] | 4.265
- C-N: acetyl radical, C[C]=O + CC(C)CC(=O)N(C)C[NH] | 4.307
- C-H: [CH2]C(C)CC(=O)N(C)CNC(C)=O + hydrogen atom, [H] | 4.418
- N-H: CC(=O)[N]CN(C)C(=O)CC(C)C + hydrogen atom, [H] | 4.791

**CC(=O)NCN(C)C(=O)CC(N)=O**

- C-C: [CH2]C(=O)N(C)CNC(C)=O + N[C]=O | 3.693
- C-C: CC(=O)NCN(C)[C]=O + [CH2]C(N)=O | 3.693
- C-N: [CH2]NC(C)=O + C[N]C(=O)CC(N)=O | 3.842
- C-C: methyl radical, [CH3] + CN(CN[C]=O)C(=O)CC(N)=O | 3.893
- C-H: CC(=O)N[CH]N(C)C(=O)CC(N)=O + hydrogen atom, [H] | 3.944
- C-N: CC([NH])=O + [CH2]N(C)C(=O)CC(N)=O | 3.992
- C-N: CC(=O)NC[N]C(=O)CC(N)=O + methyl radical, [CH3] | 4.007
- C-H: [CH2]N(CNC(C)=O)C(=O)CC(N)=O + hydrogen atom, [H] | 4.012
- C-H: CC(=O)NCN(C)C(=O)[CH]C(N)=O + hydrogen atom, [H] | 4.016
- C-N: C[N]CNC(C)=O + NC(=O)C[C]=O | 4.141
- C-H: [CH2]C(=O)NCN(C)C(=O)CC(N)=O + hydrogen atom, [H] | 4.267
- C-N: acetyl radical, C[C]=O + CN(C[NH])C(=O)CC(N)=O | 4.274
- C-N: CC(=O)NCN(C)C(=O)C[C]=O + amino radical, [NH2] | 4.398
- N-H: CC(=O)[N]CN(C)C(=O)CC(N)=O + hydrogen atom, [H] | 4.716
- N-H: CC(=O)NCN(C)C(=O)CC([NH])=O + hydrogen atom, [H] | 4.948

**CC(=O)NCN(C)C(=O)CCO**

- C-C: [CH2]C(=O)N(C)CNC(C)=O + [CH2]O | 3.745
- C-N: [CH2]NC(C)=O + C[N]C(=O)CCO | 3.844
- C-C: methyl radical, [CH3] + CN(CN[C]=O)C(=O)CCO | 3.876
- C-C: CC(=O)NCN(C)[C]=O + [CH2]CO | 3.922
- C-N: CC(=O)NC[N]C(=O)CCO + methyl radical, [CH3] | 3.981
- C-N: CC([NH])=O + [CH2]N(C)C(=O)CCO | 3.989
- C-H: CC(=O)N[CH]N(C)C(=O)CCO + hydrogen atom, [H] | 4.025
- C-H: [CH2]N(CNC(C)=O)C(=O)CCO + hydrogen atom, [H] | 4.045
- C-H: CC(=O)NCN(C)C(=O)C[CH]O + hydrogen atom, [H] | 4.108
- C-N: C[N]CNC(C)=O + O=[C]CCO | 4.137
- C-H: CC(=O)NCN(C)C(=O)[CH]CO + hydrogen atom, [H] | 4.178
- C-O: [CH2]CC(=O)N(C)CNC(C)=O + hydroxyl radical, [OH] | 4.221
- C-H: [CH2]C(=O)NCN(C)C(=O)CCO + hydrogen atom, [H] | 4.266
- C-N: acetyl radical, C[C]=O + CN(C[NH])C(=O)CCO | 4.299
- O-H: CC(=O)NCN(C)C(=O)CC[O] + hydrogen atom, [H] | 4.691
- N-H: CC(=O)[N]CN(C)C(=O)CCO + hydrogen atom, [H] | 4.803

**CC(=O)NCN(C)C(=O)CCl**

- C-Cl: [CH2]C(=O)N(C)CNC(C)=O + chlorine atom, [Cl] | 3.379
- C-C: CC(=O)NCN(C)[C]=O + [CH2]Cl | 3.584
- C-N: [CH2]NC(C)=O + C[N]C(=O)CCl | 3.811
- C-C: methyl radical, [CH3] + CN(CN[C]=O)C(=O)CCl | 3.885
- C-H: CC(=O)N[CH]N(C)C(=O)CCl + hydrogen atom, [H] | 4.007
- C-N: CC([NH])=O + [CH2]N(C)C(=O)CCl | 4.017
- C-N: CC(=O)NC[N]C(=O)CCl + methyl radical, [CH3] | 4.020
- C-H: CC(=O)NCN(C)C(=O)[CH]Cl + hydrogen atom, [H] | 4.038
- C-N: C[N]CNC(C)=O + O=[C]CCl | 4.042
- C-H: [CH2]N(CNC(C)=O)C(=O)CCl + hydrogen atom, [H] | 4.063
- C-H: [CH2]C(=O)NCN(C)C(=O)CCl + hydrogen atom, [H] | 4.265
- C-N: acetyl radical, C[C]=O + CN(C[NH])C(=O)CCl | 4.299
- N-H: CC(=O)[N]CN(C)C(=O)CCl + hydrogen atom, [H] | 4.794